# Computed reaction energies (isolated molecules, 298.15 K, from a machine-learned potential, ±0.7 kcal/mol)

{"reaction": "C=CCC(N)(O)c1ccc(C#N)cc1 + ClCl = C=CCC(N)(O)c1ccc(C#N)cc1Cl + Cl", "type": "chlorination of the aromatic ring", "reaction_enthalpy_kcal_per_mol": -25.3, "gibbs_energy_of_reaction_kcal_per_mol": -24.4}
{"reaction": "C=CCC(N)(O)c1ccc(C#N)cc1 + Br = CC(Br)CC(N)(O)c1ccc(C#N)cc1", "type": "addition of hydrogen bromide to the C=C bond", "reaction_enthalpy_kcal_per_mol": -18.6, "gibbs_energy_of_reaction_kcal_per_mol": -7.2}
{"reaction": "C=CCC(N)O + O = NC(O)CCCO", "type": "addition of water to the C=C bond", "reaction_enthalpy_kcal_per_mol": -8.7, "gibbs_energy_of_reaction_kcal_per_mol": 3.3}
{"reaction": "C=CCC(N)O + ClCl = C=CCC(N)(O)Cl + Cl", "type": "chlorination of a saturated carbon", "reaction_enthalpy_kcal_per_mol": -34.3, "gibbs_energy_of_reaction_kcal_per_mol": -33.6}
{"reaction": "C=CCCC(N)(O)[N+](=O)[O-] + ClCl = C=CCC(Cl)C(N)(O)[N+](=O)[O-] + Cl", "type": "chlorination of a saturated carbon", "reaction_enthalpy_kcal_per_mol": -25.1, "gibbs_energy_of_reaction_kcal_per_mol": -23.6}
{"reaction": "C=CCCC(N)(O)[N+](=O)[O-] + Cl = NC(O)(CCCCCl)[N+](=O)[O-]", "type": "addition of hydrogen chloride to the C=C bond", "reaction_enthalpy_kcal_per_mol": -14.9, "gibbs_energy_of_reaction_kcal_per_mol": -3.7}